## Reaction energies (calculated, isolated molecules, 298.15 K, machine-learned potential, ±0.8 kcal/mol)

{"reaction": "O=C(Cc1ccc(F)cc1)C(O)C1CC1 + [H][H] = CC(C)C(O)C(=O)Cc1ccc(F)cc1", "reaction_enthalpy_kcal_per_mol": -38.4, "delta_g_kcal_per_mol": -30.1}
{"reaction": "O=C(Cc1ccc(F)cc1)C(O)C1CC1 + O = OC(C1CC1)C(O)(O)Cc1ccc(F)cc1", "reaction_enthalpy_kcal_per_mol": -6.7, "delta_g_kcal_per_mol": 5.6}
{"reaction": "O=C(Cc1ccc(F)cc1)C(O)C1CC1 + ClCl = O=C(Cc1ccc(F)c(Cl)c1)C(O)C1CC1 + Cl", "reaction_enthalpy_kcal_per_mol": -26.9, "delta_g_kcal_per_mol": -25.9}
{"reaction": "O=C(Cc1ccc(F)cc1)C(O)C1CC1 = O=C(C=C1CC1)Cc1ccc(F)cc1 + O", "reaction_enthalpy_kcal_per_mol": 18.8, "delta_g_kcal_per_mol": 7.1}
{"reaction": "CSCCc1cccc(C(C)=O)c1 + CO = COC(C)(O)c1cccc(CCSC)c1", "reaction_enthalpy_kcal_per_mol": -6.5, "delta_g_kcal_per_mol": 6.6}
{"reaction": "CSCCc1cccc(C(C)=O)c1 + ClCl = CSCCc1cc(C(C)=O)ccc1Cl + Cl", "reaction_enthalpy_kcal_per_mol": -29.6, "delta_g_kcal_per_mol": -29.3}
{"reaction": "CSCCc1cccc(C(C)=O)c1 + ClCl = CSCCc1cc(Cl)cc(C(C)=O)c1 + Cl", "reaction_enthalpy_kcal_per_mol": -29.1, "delta_g_kcal_per_mol": -28.5}
{"reaction": "CSCCc1cccc(C(C)=O)c1 + O = CSCCc1cccc(C(C)(O)O)c1", "reaction_enthalpy_kcal_per_mol": -2.4, "delta_g_kcal_per_mol": 8.9}
{"reaction": "C#CCOCC=O + [H][H] = C#CCOCCO", "reaction_enthalpy_kcal_per_mol": -20.7, "delta_g_kcal_per_mol": -12.2}
{"reaction": "C#CCOCC=O + O = C#CCOCC(O)O", "reaction_enthalpy_kcal_per_mol": -9.6, "delta_g_kcal_per_mol": 1.9}
{"reaction": "C#CCOCC=O + ClCl = C#CC(Cl)OCC=O + Cl", "reaction_enthalpy_kcal_per_mol": -29.3, "delta_g_kcal_per_mol": -29.5}
{"reaction": "C#CCOCC=O + C#N = C#CCOCC(O)C#N", "reaction_enthalpy_kcal_per_mol": -15.5, "delta_g_kcal_per_mol": -4.6}